Calculated positions (Å), relaxed positions (Å), forces (meV/Å, ±9) and work on the way back, half of force times distance (meV), distorted molecules. Atoms in the order of the SMILES, hydrogens last

**CC(C)(C)[C@H]1C=C[C@@H](S(C)(=O)=O)C=C1**

atom  x (Å)   y (Å)   z (Å)   x0 (Å)  y0 (Å)  z0 (Å)  Fx (meV/Å)  Fy (meV/Å)  Fz (meV/Å)  work (meV)
C1    2.694   0.207   1.430   2.678   0.215   1.399   362         -978        -1451       16
C2    1.775   -0.405  0.363   1.782   -0.465  0.364   252         -3673       -298        111
C3    0.762   -1.413  1.058   0.770   -1.357  1.076   758         2859        1186        94
C4    2.668   -1.380  -0.568  2.672   -1.324  -0.535  878         4051        1016        132
C5    1.061   0.636   -0.508  1.060   0.618   -0.495  -1530       -232        807         8
C6    0.204   0.035   -1.635  0.241   0.032   -1.609  2337        -187        509         50
C7    -1.051  0.342   -1.875  -1.038  0.324   -1.851  -1240       -386        -527        -11
C8    -1.810  1.299   -1.006  -1.816  1.292   -1.022  -1376       -654        -2336       25
S9    -3.372  0.568   -0.449  -3.358  0.562   -0.437  1857        -3397       -1100       17
C10   -2.889  -0.789  0.619   -2.858  -0.762  0.617   3073        1786        22          72
O11   -3.992  1.520   0.340   -4.021  1.549   0.366   -1906       2747        1963        93
O12   -4.043  -0.031  -1.564  -4.024  -0.001  -1.577  15          312         -310        7
C13   -1.050  1.849   0.074   -1.032  1.878   0.106   -163        2393        2930        80
C14   0.211   1.574   0.371   0.247   1.573   0.330   1271        -978        -1623       57
H15   3.343   0.923   0.942   3.360   0.923   0.925   332         264         46          2
H16   2.096   0.702   2.130   2.101   0.750   2.153   -658        791         1312        32
H17   3.319   -0.554  1.933   3.278   -0.532  1.919   -428        321         -291        14
H18   0.125   -0.807  1.746   0.135   -0.774  1.743   200         -487        -408        -6
H19   0.139   -1.872  0.346   0.132   -1.874  0.359   -667        -785        -843        -2
H20   1.293   -2.113  1.691   1.286   -2.109  1.674   131         -293        -185        1
H21   2.115   -1.951  -1.233  2.090   -1.936  -1.224  -1113       -1029       -1135       1
H22   3.250   -1.997  0.078   3.271   -2.000  0.076   467         -505        333         5
H23   3.357   -0.683  -1.150  3.355   -0.704  -1.119  -576        -1084       519         20
H24   1.876   1.181   -0.940  1.874   1.196   -0.957  421         697         -509        9
H25   0.752   -0.642  -2.305  0.742   -0.652  -2.282  -461        273         271         4
H26   -1.581  -0.155  -2.712  -1.557  -0.124  -2.688  258         578         643         20
H27   -2.262  2.083   -1.664  -2.229  2.088   -1.654  351         -225        450         7
H28   -3.764  -1.236  0.954   -3.785  -1.208  0.972   -1544       -717        704         13
H29   -2.240  -0.346  1.457   -2.283  -0.361  1.446   -1172       -748        -1103       37
H30   -2.272  -1.483  0.040   -2.282  -1.479  0.041   -246        97          102         1
H31   -1.551  2.608   0.752   -1.547  2.593   0.734   342         -1039       -1008       18
H32   0.753   2.059   1.162   0.752   2.072   1.147   -226        230         316         -1

Sum of the work: 925 meV. Energy above the relaxed shape: 924 meV

**CO[C@H]1C=C[C@H](C)C=C1**

atom  x (Å)   y (Å)   z (Å)   x0 (Å)  y0 (Å)  z0 (Å)  Fx (meV/Å)  Fy (meV/Å)  Fz (meV/Å)  work (meV)
C1    -0.758  -2.697  0.520   -0.742  -2.681  0.517   1707        1719        -1855       30
O2    -1.389  -1.775  1.322   -1.423  -1.748  1.333   -1099       2251        237         50
C3    -1.034  -0.336  1.046   -1.058  -0.389  1.084   -1393       -1010       3448        109
C4    0.417   -0.199  1.340   0.388   -0.142  1.396   -3230       -1243       4243        130
C5    1.198   0.362   0.531   1.245   0.408   0.535   5230        3047        -3112       187
C6    0.884   0.915   -0.809  0.873   0.869   -0.840  60          -4446       -2976       148
C7    1.260   2.314   -1.079  1.181   2.361   -1.014  -1938       2519        2378        213
C8    -0.600  0.524   -1.163  -0.561  0.582   -1.163  5218        2453        860         173
C9    -1.425  0.137   -0.269  -1.422  0.033   -0.307  -617        -1884       1462        69
H10   -1.118  -3.631  0.798   -1.111  -3.663  0.799   -614        -1660       219         25
H11   0.325   -2.637  0.684   0.338   -2.642  0.676   48          -354        -22         1
H12   -0.889  -2.478  -0.577  -0.943  -2.512  -0.543  -199        -438        836         27
H13   -1.736  0.195   1.852   -1.675  0.161   1.798   1706        -1033       -1470       109
H14   0.760   -0.425  2.371   0.721   -0.448  2.379   -366        -242        -908        6
H15   2.263   0.530   0.792   2.277   0.561   0.833   -654        -231        108         -6
H16   1.552   0.285   -1.623  1.498   0.326   -1.561  -1383       969         1862        115
H17   2.244   2.656   -0.761  2.233   2.563   -0.814  220         -535        -311        32
H18   0.993   2.692   -2.047  0.958   2.686   -2.030  223         -210        -714        -9
H19   0.564   2.901   -0.393  0.580   2.950   -0.324  759         -198        -655        -21
H20   -0.865  0.910   -2.052  -0.900  0.866   -2.153  -1296       762         -3210       168
H21   -2.385  -0.082  -0.559  -2.451  -0.142  -0.601  -2386       -237        -417        95

Sum of the work: 1651 meV. Energy above the relaxed shape: 1688 meV